**Bond lengths and angles, calculated (gas phase, atoms numbered as in the SMILES, hydrogens last)**

NCC1(OC(=O)c2ccnnc2)CCNCC1:

bond: length (Å)
N1-C2: 1.460
C2-C3: 1.525
C3-O4: 1.470
O4-C5: 1.329
C5=O6: 1.207
C5-C7: 1.495
C7:C8: 1.378
C8:C9: 1.392
C9:N10: 1.331
N10:N11: 1.333
N11:C12: 1.331
C3-C13: 1.524
C13-C14: 1.521
C14-N15: 1.457
N15-C16: 1.459
C16-C17: 1.520
C17-C3: 1.523
C12:C7: 1.396

angle: value (degrees)
N1-C2-C3: 111.1
C2-C3-O4: 110.1
C2-C3-C13: 111.5
C2-C3-C17: 111.8
O4-C3-C13: 110.2
O4-C3-C17: 102.9
C13-C3-C17: 110.1
C3-O4-C5: 121.3
O4-C5-O6: 126.5
O4-C5-C7: 111.0
O6-C5-C7: 122.5
C5-C7-C8: 119.6
C5-C7-C12: 123.3
C8-C7-C12: 117.1

NC[C@]1(OC(F)(F)F)CCNC1:

bond: length (Å)
N1-C2: 1.451
C2-C3: 1.526
C3-O4: 1.466
O4-C5: 1.333
C5-F6: 1.345
C5-F7: 1.325
C5-F8: 1.338
C3-C9: 1.541
C9-C10: 1.537
C10-N11: 1.464
N11-C12: 1.458
C12-C3: 1.542

angle: value (degrees)
N1-C2-C3: 116.8
C2-C3-O4: 112.0
C2-C3-C9: 113.6
C2-C3-C12: 112.5
O4-C3-C9: 110.8
O4-C3-C12: 103.7
C9-C3-C12: 103.5
C3-O4-C5: 120.3
O4-C5-F6: 112.8
O4-C5-F7: 108.5
O4-C5-F8: 114.0
F6-C5-F7: 107.1
F6-C5-F8: 106.1
F7-C5-F8: 108.1

NC[C@]1(OCc2nnno2)CC[C@H](/C=N/O)C1:

bond: length (Å)
N1-C2: 1.459
C2-C3: 1.520
C3-O4: 1.441
O4-C5: 1.403
C5-C6: 1.495
C6:N7: 1.297
N7:N8: 1.380
N8:N9: 1.247
N9:O10: 1.425
C3-C11: 1.527
C11-C12: 1.534
C12-C13: 1.559
C13-C14: 1.493
C14=N15: 1.272
N15-O16: 1.405
C13-C17: 1.532
C17-C3: 1.530
O10:C6: 1.324

angle: value (degrees)
N1-C2-C3: 111.7
C2-C3-O4: 113.4
C2-C3-C11: 114.3
C2-C3-C17: 112.4
O4-C3-C11: 103.5
O4-C3-C17: 111.0
C11-C3-C17: 101.4
C3-O4-C5: 117.9
O4-C5-C6: 112.9
C5-C6-N7: 127.2
C5-C6-O10: 119.8
N7-C6-O10: 113.0
C6-N7-N8: 104.0
N7-N8-N9: 112.1

NC[C@]1(OCc2nnno2)CC[C@H](/C=N\O)C1:

bond: length (Å)
N1-C2: 1.455
C2-C3: 1.525
C3-O4: 1.450
O4-C5: 1.404
C5-C6: 1.495
C6:N7: 1.296
N7:N8: 1.380
N8:N9: 1.247
N9:O10: 1.426
C3-C11: 1.527
C11-C12: 1.532
C12-C13: 1.556
C13-C14: 1.499
C14=N15: 1.277
N15-O16: 1.409
C13-C17: 1.545
C17-C3: 1.522
O10:C6: 1.323

angle: value (degrees)
N1-C2-C3: 115.8
C2-C3-O4: 109.6
C2-C3-C11: 113.9
C2-C3-C17: 114.1
O4-C3-C11: 112.3
O4-C3-C17: 103.8
C11-C3-C17: 102.6
C3-O4-C5: 116.7
O4-C5-C6: 111.6
C5-C6-N7: 127.3
C5-C6-O10: 119.6
N7-C6-O10: 113.2
C6-N7-N8: 103.9
N7-N8-N9: 112.1

NC[C@]1(OCc2nnno2)CC[C@@H](/C=N/O)C1:

bond: length (Å)
N1-C2: 1.455
C2-C3: 1.523
C3-O4: 1.433
O4-C5: 1.406
C5-C6: 1.488
C6:N7: 1.297
N7:N8: 1.380
N8:N9: 1.247
N9:O10: 1.423
C3-C11: 1.532
C11-C12: 1.524
C12-C13: 1.546
C13-C14: 1.498
C14=N15: 1.272
N15-O16: 1.404
C13-C17: 1.539
C17-C3: 1.548
O10:C6: 1.323

angle: value (degrees)
N1-C2-C3: 111.1
C2-C3-O4: 102.8
C2-C3-C11: 111.7
C2-C3-C17: 109.9
O4-C3-C11: 114.2
O4-C3-C17: 113.2
C11-C3-C17: 105.1
C3-O4-C5: 116.3
O4-C5-C6: 108.0
C5-C6-N7: 126.9
C5-C6-O10: 119.9
N7-C6-O10: 113.2
C6-N7-N8: 103.9
N7-N8-N9: 112.1